Calculated bond lengths and angles of C[Si](C)(C)/C=C/[C@@H]1C[C@@H]1C(N)=O (gas phase, atoms numbered as in the SMILES, hydrogens last):

bond: length (Å)
C1-Si2: 1.870
Si2-C3: 1.866
Si2-C4: 1.870
Si2-C5: 1.860
C5=C6: 1.342
C6-C7: 1.474
C7-C8: 1.498
C8-C9: 1.497
C9-C10: 1.489
C10-N11: 1.363
C10=O12: 1.217
C9-C7: 1.532
C1-H13: 1.091
C1-H14: 1.091
C1-H15: 1.091
C3-H16: 1.091
C3-H17: 1.091
C3-H18: 1.091
C4-H19: 1.091
C4-H20: 1.091
C4-H21: 1.091
C5-H22: 1.090
C6-H23: 1.085
C7-H24: 1.082
C8-H25: 1.079
C8-H26: 1.080
C9-H27: 1.081
N11-H28: 1.002
N11-H29: 1.004

angle: value (degrees)
C1-Si2-C3: 110.0
C1-Si2-C4: 108.8
C1-Si2-C5: 109.2
C3-Si2-C4: 110.0
C3-Si2-C5: 109.5
C4-Si2-C5: 109.3
Si2-C5-C6: 123.7
C5-C6-C7: 123.9
C6-C7-C8: 120.6
C6-C7-C9: 121.1
C8-C7-C9: 59.2
C7-C8-C9: 61.5
C8-C9-C10: 118.0
C8-C9-C7: 59.3